**Reaction enthalpies from bond strengths, calculated (gas phase, 298.15 K, bond dissociation enthalpies in kcal/mol, ±0.5 kcal/mol)**

C=CCSC=CCC + chlorine, ClCl -> C=CCSC=CCCl + chloromethane, CCl
Broken: C-C in C=CCSC=CCC 72.1, Cl-Cl in chlorine, ClCl 57.8
Formed: C-Cl in C=CCSC=CCCl 66.6, C-Cl in chloromethane, CCl 83.6
ΔH = 129.9 - 150.2 = -20.3 kcal/mol

COC1CCCC1O + chloromethane, CCl -> methane, C + COC1CCC(Cl)C1O
Broken: H-C in COC1CCCC1O 97.7, C-Cl in chloromethane, CCl 83.6
Formed: H-C in methane, C 104.7, C-Cl in COC1CCC(Cl)C1O 84.1
ΔH = 181.3 - 188.8 = -7.5 kcal/mol

CC#CC1C=C1 + methane, C -> CC1C=C1 + propyne, C#CC
Broken: C-C in CC#CC1C=C1 125.3, C-H in methane, C 104.7
Formed: C-C in CC1C=C1 90.2, C-H in propyne, C#CC 133.4
ΔH = 230.0 - 223.6 = 6.4 kcal/mol